Tautomers (calculated, gas phase, 298.15 K, machine-learned potential, ±3 kJ/mol):

tautomer A: tautomer B; ΔH (A to B) (kJ/mol); ΔG (A to B) (kJ/mol)
O=C(Nc1ncco1)C1CCOCC1: OC(N=c1[nH]cco1)=C1CCOCC1; 112.0; 110.6
O=C(Nc1ncco1)C1CCOCC1: OC(Nc1ncco1)=C1CCOCC1; 76.2; 74.8
O=C(Nc1ncco1)C1CCOCC1: OC(=Nc1ncco1)C1CCOCC1; 7.1; 9.2
O=C(Nc1ncco1)C1CCOCC1: O=C(N=c1[nH]cco1)C1CCOCC1; 11.0; 13.0
O=C(Nc1ncncc1F)c1nnnc2c1CCC2: O=C(N=c1nc[nH]cc1F)c1nnnc2c1CCC2; 84.9; 83.5
O=C(Nc1ncncc1F)c1nnnc2c1CCC2: O=C(N=c1[nH]cncc1F)c1nnnc2c1CCC2; 42.7; 43.9
O=C(Nc1ncncc1F)c1nnnc2c1CCC2: OC(=Nc1ncncc1F)c1nnnc2c1CCC2; 34.8; 35.8